Computed isomers (isolated molecules, 298.15 K, machine-learned potential, ±0.9 kJ/mol):

C7H11NO2:

isomer               enthalpy above the lowest of these (kJ/mol)
CC/C=C/C(=O)CC(N)=O  0
CC/C=C\C(=O)CC(N)=O  10

C8H14O4:

isomer                         enthalpy above the lowest of these (kJ/mol)
CO[C@@H]1CCC[C@@H](OC(C)=O)O1  0
CO[C@@H]1CCC[C@H](OC(C)=O)O1   1

C8H13NO3:

isomer                          enthalpy above the lowest of these (kJ/mol)
CC(=O)O[C@@H]1C[C@@H](N)CCC1=O  0
CC(=O)O[C@@H]1C[C@H](N)CCC1=O   1

C17H28BrN5O:

isomer                                                                enthalpy above the lowest of these (kJ/mol)
C[C@@H]1CC[C@@]2(C)CC[C@H]2[C@@H]1C(=O)N[C@]1(C#N)NNC[C@@]1(Br)N(C)C  0
C[C@@H]1CC[C@@]2(C)CC[C@H]2[C@@H]1C(=O)N[C@@]1(C#N)NNC[C@]1(Br)N(C)C  1
C[C@@H]1CC[C@@]2(C)CC[C@H]2[C@@H]1C(=O)N[C@]1(C#N)NNC[C@]1(Br)N(C)C   6
C[C@@H]1CC[C@@]2(C)CC[C@@H]2[C@H]1C(=O)N[C@@]1(C#N)NNC[C@]1(Br)N(C)C  46